**Calculated reaction enthalpies from bond strengths (isolated molecules, 298.15 K, bond dissociation enthalpies in kcal/mol, ±0.5 kcal/mol)**

trifluoromethylcyclohexane (FC(F)(F)C1CCCCC1) + bromine (BrBr) → FC(F)(F)C1CCC(Br)CC1 + hydrogen bromide (Br): ΔH -13.7 kcal/mol
  broken: C-H in trifluoromethylcyclohexane (FC(F)(F)C1CCCCC1) 99.3, Br-Br in bromine (BrBr) 46.0
  formed: C-Br in FC(F)(F)C1CCC(Br)CC1 71.8, H-Br in hydrogen bromide (Br) 87.2